Conformers of CO[C@H]1SC[C@H]2[C@H]1[C@H](C(C)(C)C)[C@H]2[C@@H](C)/C(=N/O)C1(F)CCC1 (calculated, gas phase, atoms numbered as in the SMILES, hydrogens last, ±0.4 kJ/mol)

| conformer | shape | relative energy (kJ/mol) |
| --- | --- | --- |
| 1 | C1-O2-C3-S4 68°; C7-C8-C9-C10 -55°; C8-C13-C14-C15 178°; C13-C14-C16-N17 -78°; C16-N17-O18-H47 180° | 0.0 |
| 2 | C1-O2-C3-S4 68°; C7-C8-C9-C10 65°; C8-C13-C14-C15 173°; C13-C14-C16-N17 -29°; C16-N17-O18-H47 -177° | 1.2 |
| 3 | C1-O2-C3-S4 68°; C7-C8-C9-C10 66°; C8-C13-C14-C15 175°; C13-C14-C16-N17 -54°; C16-N17-O18-H47 -179° | 5.5 |
| 4 | C1-O2-C3-S4 68°; C7-C8-C9-C10 66°; C8-C13-C14-C15 176°; C13-C14-C16-N17 -52°; C16-N17-O18-H47 -178° | 5.8 |
| 5 | C1-O2-C3-S4 68°; C7-C8-C9-C10 -57°; C8-C13-C14-C15 176°; C13-C14-C16-N17 -51°; C16-N17-O18-H47 -180° | 6.4 |